Computed heats of reaction (gas phase, 298.15 K, from a machine-learned potential, ±2 kJ/mol):

reaction: reaction enthalpy (kJ/mol), Gibbs energy of reaction (kJ/mol)
OCC[SiH2]Cc1ccccc1 + ClCl (chlorine) -> OCC[SiH2]Cc1cccc(Cl)c1 + Cl (hydrogen chloride): -126, -123
OCC[SiH2]Cc1ccccc1 -> C=C[SiH2]Cc1ccccc1 + O (water): 43, -5
[SiH3]CC1CCC1 + ClCl (chlorine) -> [SiH3]C(Cl)C1CCC1 + Cl (hydrogen chloride): -120, -118
[SiH3]CC1CCC1 + ClCl (chlorine) -> [SiH3]CC1CC(Cl)C1 + Cl (hydrogen chloride): -135, -133
[SiH3]C[SiH2]S + ClCl (chlorine) -> [SiH3]C(Cl)[SiH2]S + Cl (hydrogen chloride): -100, -97